**Tautomers (calculated, isolated molecules, 298.15 K, ±2 kJ/mol)**

tautomer A	tautomer B	ΔH (A to B) (kJ/mol)	ΔG (A to B) (kJ/mol)
C=CCC(CN)COC(C)=O	C=CCC(CN)COC(=C)O	116	115